Geometry, calculated (gas phase, Å, at the energy minimum):

OCCc1cc(-c2ccncc2)n[nH]1, C10H11N3O

25
C10H11N3O
O -2.416 -2.606 -2.317
C -1.330 -2.086 -3.084
C -1.214 -0.608 -2.765
C -0.809 -0.338 -1.355
C 0.169 0.471 -0.820
C 0.052 0.315 0.581
C 0.847 0.940 1.640
C 1.866 1.845 1.348
C 2.595 2.404 2.389
N 2.384 2.132 3.679
C 1.402 1.264 3.949
C 0.617 0.651 2.985
N -0.929 -0.536 0.886
N -1.435 -0.907 -0.297
H -2.484 -3.547 -2.480
H -0.400 -2.599 -2.827
H -1.523 -2.218 -4.150
H -2.176 -0.136 -2.979
H -0.476 -0.158 -3.428
H 0.861 1.084 -1.369
H 2.096 2.116 0.328
H 3.390 3.107 2.176
H 1.238 1.050 4.997
H -0.163 -0.042 3.264
H -2.161 -1.599 -0.352

Rotational constants (GHz): 2.646, 0.292, 0.268

OCCc1cc(B(O)O)[nH]n1, C5H9BN2O3

20
C5H9BN2O3
O -1.493 2.525 -0.246
C -2.288 1.543 -0.903
C -2.275 0.286 -0.055
C -0.937 -0.374 -0.004
C 0.272 0.108 0.532
C 1.208 -0.889 0.307
B 2.717 -1.021 0.628
O 3.337 -2.177 0.263
O 3.442 -0.048 1.248
N 0.521 -1.872 -0.329
N -0.770 -1.590 -0.530
H -1.446 3.299 -0.807
H -1.888 1.324 -1.896
H -3.316 1.898 -1.012
H -2.989 -0.426 -0.466
H -2.605 0.552 0.950
H 0.423 1.063 1.003
H 4.267 -2.179 0.498
H 2.927 0.731 1.458
H 0.893 -2.751 -0.641

Rotational constants (GHz): 2.293, 0.573, 0.475

OCCc1cc(CF)[nH]n1, C6H9FN2O

19
C6H9FN2O
O 0.785 3.013 1.024
C 1.298 1.896 1.719
C 0.294 0.756 1.816
C -0.022 0.136 0.490
C -0.514 -1.160 0.222
C -0.643 -1.223 -1.147
C -1.121 -2.305 -2.041
F -0.139 -2.636 -2.969
N -0.252 -0.017 -1.617
N 0.145 0.818 -0.642
H 0.574 2.700 0.138
H 2.218 1.533 1.249
H 1.547 2.244 2.720
H -0.623 1.135 2.271
H 0.688 -0.017 2.479
H -0.735 -1.940 0.928
H -2.001 -2.001 -2.607
H -1.355 -3.192 -1.458
H -0.146 0.260 -2.576

Rotational constants (GHz): 4.192, 0.610, 0.561

OCCc1cc(S)[nH]n1, C5H8N2OS

17
C5H8N2OS
O -0.604 1.926 -2.080
C 0.721 1.513 -1.819
C 0.974 1.252 -0.341
C 0.215 0.075 0.188
C 0.541 -0.762 1.274
C -0.490 -1.675 1.347
S -0.755 -3.062 2.382
N -1.341 -1.364 0.342
N -0.936 -0.305 -0.373
H -1.173 1.216 -1.762
H 0.971 0.616 -2.396
H 1.367 2.321 -2.159
H 2.040 1.081 -0.180
H 0.701 2.147 0.223
H 1.405 -0.719 1.913
H -1.442 -2.418 3.335
H -2.190 -1.843 0.103

Rotational constants (GHz): 5.021, 0.633, 0.575

OCCc1cc[nH]n1, C5H8N2O

16
C5H8N2O
O -2.264 -0.597 1.167
C -1.151 -1.458 1.047
C -0.435 -1.300 -0.289
C 0.243 0.028 -0.411
C 1.577 0.309 -0.773
C 1.689 1.678 -0.693
N 0.482 2.136 -0.302
N -0.417 1.152 -0.127
H -1.956 0.288 0.938
H -0.438 -1.292 1.862
H -1.536 -2.473 1.141
H -1.166 -1.424 -1.090
H 0.313 -2.086 -0.398
H 2.345 -0.392 -1.046
H 2.513 2.344 -0.873
H 0.202 3.086 -0.152

Rotational constants (GHz): 4.983, 1.431, 1.170

OCc1cc(-c2ccc(Cl)cc2)[nH]n1, C10H9ClN2O

23
C10H9ClN2O
O -3.694 0.889 3.112
C -2.285 0.895 3.153
C -1.680 0.475 1.850
C -0.344 0.563 1.410
C -0.342 -0.009 0.153
C 0.731 -0.221 -0.817
C 0.721 -1.324 -1.673
C 1.739 -1.518 -2.597
C 2.783 -0.604 -2.657
Cl 4.057 -0.841 -3.800
C 2.819 0.497 -1.810
C 1.791 0.685 -0.897
N -1.620 -0.398 -0.078
N -2.452 -0.101 0.936
H -3.949 0.370 2.343
H -1.930 0.226 3.944
H -1.951 1.903 3.404
H 0.504 0.957 1.942
H -0.072 -2.057 -1.602
H 1.735 -2.373 -3.256
H 3.637 1.199 -1.876
H 1.801 1.551 -0.251
H -2.000 -0.763 -0.932

Rotational constants (GHz): 3.126, 0.212, 0.201